# Conformers (calculated, isolated molecules, atoms numbered as in the SMILES, hydrogens last, ±0.4 kJ/mol)

## C=C[C@]12CC[C@@](S)(CC)[C@@]1(NN)CC2

conformer	shape	ΔE (kJ/mol)
1	C1-C2-C3-C4 -8°; C5-C6-S7-H22 -62°; C5-C6-C8-C9 -52°; C6-C10-N11-N12 63°; C10-N11-N12-H29 154°	0.00
2	C1-C2-C3-C4 65°; C5-C6-S7-H22 -27°; C5-C6-C8-C9 -49°; C6-C10-N11-N12 -180°; C10-N11-N12-H29 91°	3.63
3	C1-C2-C3-C4 -138°; C5-C6-S7-H22 51°; C5-C6-C8-C9 -60°; C6-C10-N11-N12 -73°; C10-N11-N12-H29 -34°	9.62
4	C1-C2-C3-C4 57°; C5-C6-S7-H22 47°; C5-C6-C8-C9 -60°; C6-C10-N11-N12 -178°; C10-N11-N12-H29 -81°	9.89
5	C1-C2-C3-C4 -112°; C5-C6-S7-H22 -127°; C5-C6-C8-C9 172°; C6-C10-N11-N12 172°; C10-N11-N12-H29 141°	13.28

## C=C[C@]12CC[C@H]1[C@H]2/N=C(\F)c1cnnc(F)c1

conformer	shape	ΔE (kJ/mol)
1	C1-C2-C3-C4 -9°; C6-C7-N8-C9 -149°; N8-C9-C11-C12 0°	0.00
2	C1-C2-C3-C4 122°; C6-C7-N8-C9 -144°; N8-C9-C11-C12 1°	5.61
3	C1-C2-C3-C4 125°; C6-C7-N8-C9 -145°; N8-C9-C11-C12 -180°	7.09

## C=C[C@]12CC[C@H]1[C@@H]2/N=C(/F)c1cnnc(F)c1

conformer	shape	ΔE (kJ/mol)
1	C1-C2-C3-C4 -11°; C6-C7-N8-C9 174°; N8-C9-C11-C12 37°	0.00
2	C1-C2-C3-C4 -11°; C6-C7-N8-C9 177°; N8-C9-C11-C12 -144°	0.18
3	C1-C2-C3-C4 -4°; C6-C7-N8-C9 129°; N8-C9-C11-C12 -37°	1.24
4	C1-C2-C3-C4 145°; C6-C7-N8-C9 -140°; N8-C9-C11-C12 150°	15.60

## C=C[C@]12CC[C@H]1[C@@H]2/N=C(\F)c1cnnc(F)c1

conformer	shape	ΔE (kJ/mol)
1	C1-C2-C3-C4 -7°; C6-C7-N8-C9 146°; N8-C9-C11-C12 -2°	0.00
2	C1-C2-C3-C4 133°; C6-C7-N8-C9 149°; N8-C9-C11-C12 -2°	8.21
3	C1-C2-C3-C4 128°; C6-C7-N8-C9 149°; N8-C9-C11-C12 178°	9.45